Bond dissociation enthalpy by substituent, computed (isolated molecules, 298.15 K, machine-learned potential, ±2 kJ/mol)

| substituent | molecule | product | bond dissociation enthalpy (kJ/mol) |
| --- | --- | --- | --- |
| methoxy | COCC(O)CC(=O)O | COCC([O])CC(=O)O + [H] | 449.6 |
| H | CC(O)CC(=O)O | CC([O])CC(=O)O + [H] | 456.1 |
| dimethylamino | CN(C)CC(O)CC(=O)O | CN(C)CC([O])CC(=O)O + [H] | 442.7 |
| hydroxy | O=C(O)CC(O)CO | [O]C(CO)CC(=O)O + [H] | 456.4 |
| vinyl | C=CCC(O)CC(=O)O | C=CCC([O])CC(=O)O + [H] | 454.3 |
| cyano | N#CCC(O)CC(=O)O | N#CCC([O])CC(=O)O + [H] | 459.8 |
| aminomethyl | NCCC(O)CC(=O)O | NCCC([O])CC(=O)O + [H] | 462.2 |
| formyl | O=CCC(O)CC(=O)O | [O]C(CC=O)CC(=O)O + [H] | 460.3 |
| isopropyl | CC(C)CC(O)CC(=O)O | CC(C)CC([O])CC(=O)O + [H] | 445.2 |
| acetyl | CC(=O)CC(O)CC(=O)O | CC(=O)CC([O])CC(=O)O + [H] | 459.5 |
| amino | NCC(O)CC(=O)O | NCC([O])CC(=O)O + [H] | 453.4 |
| ethyl | CCCC(O)CC(=O)O | CCCC([O])CC(=O)O + [H] | 458.1 |
| chloro | O=C(O)CC(O)CCl | [O]C(CCl)CC(=O)O + [H] | 458.3 |
| mercapto | O=C(O)CC(O)CS | [O]C(CS)CC(=O)O + [H] | 452.5 |
| cyclopropyl | O=C(O)CC(O)CC1CC1 | [O]C(CC(=O)O)CC1CC1 + [H] | 450.7 |
| hydroxymethyl | O=C(O)CC(O)CCO | [O]C(CCO)CC(=O)O + [H] | 450.6 |
| acetamido | CC(=O)NCC(O)CC(=O)O | CC(=O)NCC([O])CC(=O)O + [H] | 464.4 |
| methylsulfonyl | CS(=O)(=O)CC(O)CC(=O)O | CS(=O)(=O)CC([O])CC(=O)O + [H] | 460.5 |
| nitro | O=C(O)CC(O)C[N+](=O)[O-] | [O]C(CC(=O)O)C[N+](=O)[O-] + [H] | 458.9 |
| carboxy | O=C(O)CC(O)CC(=O)O | [O]C(CC(=O)O)CC(=O)O + [H] | 458.3 |